**Enthalpies of homolysis (computed, isolated molecules, 298.15 K, machine-learned potential, ±0.02 eV)**

Fc1cccc(-c2ccccc2)c1

bond	radicals formed	enthalpy of homolysis (eV)
C-F	[F] + [c]1cccc(-c2ccccc2)c1	5.485
C-C	Fc1c[c]ccc1 + [c]1ccccc1	5.122
C-H	Fc1[c]ccc(-c2ccccc2)c1 + [H]	5.009
C-H	Fc1[c]c(-c2ccccc2)ccc1 + [H]	4.993
C-H	Fc1cc[c]c(-c2ccccc2)c1 + [H]	4.922
C-H	Fc1cccc(-c2cc[c]cc2)c1 + [H]	4.901
C-H	Fc1c[c]cc(-c2ccccc2)c1 + [H]	4.898
C-H	Fc1cccc(-c2c[c]ccc2)c1 + [H]	4.886
C-H	Fc1cccc(-c2[c]cccc2)c1 + [H]	4.880

C=CC(OC(=O)CCC(C)=O)C(C)C

bond	radicals formed	enthalpy of homolysis (eV)
C-H	[CH]=CC(OC(=O)CCC(C)=O)C(C)C + [H]	4.834
C-H	C=[C]C(OC(=O)CCC(C)=O)C(C)C + [H]	4.731
C-O	C=CC([O])C(C)C + CC(=O)CC[C]=O	4.421
C-H	[CH2]C(C)C(C=C)OC(=O)CCC(C)=O + [H]	4.420
C-C	[CH]=C + CC(=O)CCC(=O)O[CH]C(C)C	4.326
C-H	C=CC(OC(=O)CCC(C)=O)[C](C)C + [H]	4.198
C-H	[CH2]C(=O)CCC(=O)OC(C=C)C(C)C + [H]	4.191
C-H	C=CC(OC(=O)[CH]CC(C)=O)C(C)C + [H]	4.185
C-C	C=CC(O[C]=O)C(C)C + [CH2]CC(C)=O	4.097
C-H	C=CC(OC(=O)C[CH]C(C)=O)C(C)C + [H]	4.089
C-C	C=CC([CH]C)OC(=O)CCC(C)=O + [CH3]	3.862
C-C	C=CC(OC(=O)CC[C]=O)C(C)C + [CH3]	3.731
C-C	[CH2]CC(=O)OC(C=C)C(C)C + C[C]=O	3.729
C-H	C=C[C](OC(=O)CCC(C)=O)C(C)C + [H]	3.702
C-C	[CH2]C(=O)OC(C=C)C(C)C + [CH2]C(C)=O	3.581
C-O	C=C[CH]C(C)C + CC(=O)CCC([O])=O	3.363
C-C	C=C[CH]OC(=O)CCC(C)=O + C[CH]C	3.192

O=C(O)CC1COC(=O)C1

bond	radicals formed	enthalpy of homolysis (eV)
O-H	[O]C(=O)CC1COC(=O)C1 + [H]	4.813
C-O	O=[C]CC1COC(=O)C1 + [OH]	4.776
C-H	O=C(O)C[C]1COC(=O)C1 + [H]	4.242
C-H	O=C(O)CC1[CH]OC(=O)C1 + [H]	4.225
C-H	O=C(O)CC1[CH]C(=O)OC1 + [H]	4.164
C-H	O=C(O)[CH]C1COC(=O)C1 + [H]	4.132
C-C	O=[C]O + [CH2]C1COC(=O)C1	4.067
C-C	[CH2]C(=O)O + O=C1C[CH]CO1	3.681

Sc1cccnc1Cc1ccccc1

bond	radicals formed	enthalpy of homolysis (eV)
C-H	Sc1cccnc1Cc1[c]cccc1 + [H]	4.915
C-H	Sc1c[c]cnc1Cc1ccccc1 + [H]	4.914
C-H	Sc1cccnc1Cc1cc[c]cc1 + [H]	4.900
C-H	Sc1[c]ccnc1Cc1ccccc1 + [H]	4.889
C-H	Sc1cccnc1Cc1c[c]ccc1 + [H]	4.881
C-H	Sc1cc[c]nc1Cc1ccccc1 + [H]	4.670
C-C	[CH2]c1ncccc1S + [c]1ccccc1	4.020
C-S	[SH] + [c]1cccnc1Cc1ccccc1	3.855
C-C	Sc1[c]nccc1 + [CH2]c1ccccc1	3.831
C-H	Sc1cccnc1[CH]c1ccccc1 + [H]	3.619
S-H	[S]c1cccnc1Cc1ccccc1 + [H]	3.534

COC=CP

bond	radicals formed	enthalpy of homolysis (eV)
C-H	CO[C]=CP + [H]	4.699
C-H	COC=[C]P + [H]	4.440
C-O	C[O] + [CH]=CP	4.318
C-H	[CH2]OC=CP + [H]	4.257
C-P	[CH]=COC + [PH2]	3.606
P-H	COC=C[PH] + [H]	3.223
C-O	[CH3] + [O]C=CP	2.545

CN=C([SiH3])Cc1ccc(F)cc1

bond	radicals formed	enthalpy of homolysis (eV)
C-F	CN=C([SiH3])Cc1cc[c]cc1 + [F]	5.490
C-H	CN=C([SiH3])Cc1c[c]c(F)cc1 + [H]	4.987
C-H	CN=C([SiH3])Cc1[c]cc(F)cc1 + [H]	4.900
C-C	[CH2]C([SiH3])=NC + Fc1cc[c]cc1	4.018
Si-H	CN=C([SiH2])Cc1ccc(F)cc1 + [H]	3.885
C-H	CN=C([SiH3])[CH]c1ccc(F)cc1 + [H]	3.778
C-H	[CH2]N=C([SiH3])Cc1ccc(F)cc1 + [H]	3.765
C-Si	CN=[C]Cc1ccc(F)cc1 + [SiH3]	3.452
C-C	CN=[C][SiH3] + [CH2]c1ccc(F)cc1	2.966
C-N	[CH3] + [N]=C([SiH3])Cc1ccc(F)cc1	2.954

CN=CCBr

bond	radicals formed	enthalpy of homolysis (eV)
C-H	CN=[C]CBr + [H]	4.293
C-C	[CH]=NC + [CH2]Br	3.860
C-H	CN=C[CH]Br + [H]	3.846
C-H	[CH2]N=CCBr + [H]	3.821
C-N	[CH3] + [N]=CCBr	3.306
C-Br	[CH2]C=NC + [Br]	2.551

CC(=O)C1=CC(=O)C=CC1=O

bond	radicals formed	enthalpy of homolysis (eV)
C-H	CC(=O)C1=[C]C(=O)C=CC1=O + [H]	4.968
C-H	CC(=O)C1=CC(=O)[C]=CC1=O + [H]	4.915
C-H	CC(=O)C1=CC(=O)C=[C]C1=O + [H]	4.903
C-H	[CH2]C(=O)C1=CC(=O)C=CC1=O + [H]	4.132
C-C	C[C]=O + O=C1[C]=CC(=O)C=C1	4.090
C-C	[CH3] + O=[C]C1=CC(=O)C=CC1=O	3.145